Calculated conformers (isolated molecules, atoms numbered as in the SMILES, hydrogens last, ±0.1 kcal/mol)

CC#C[C@H]1C(=O)NC(=O)[C@@H]1[C@H]1CO1:

conformer: shape, relative energy (kcal/mol)
- 1: C8-C10-C11-C12 -152°, 0.00
- 2: C8-C10-C11-C12 92°, 2.28
- 3: C8-C10-C11-C12 -6°, 4.02

CC#C[C@H]1C(=O)NC(=O)[C@@H]1[C@@H]1CO1:

- 1: C8-C10-C11-C12 20°, 0.00
- 2: C8-C10-C11-C12 -86°, 1.00
- 3: C8-C10-C11-C12 160°, 2.15

c1cc(CCCc2c[nH]nn2)ncn1:

- 1: C2-C3-C4-C5 -118°; C3-C4-C5-C6 78°; C4-C5-C6-C7 -58°; C5-C6-C7-C8 -60°, 0.00
- 2: C2-C3-C4-C5 106°; C3-C4-C5-C6 -66°; C4-C5-C6-C7 -65°; C5-C6-C7-C8 -95°, 0.13
- 3: C2-C3-C4-C5 84°; C3-C4-C5-C6 63°; C4-C5-C6-C7 64°; C5-C6-C7-C8 -93°, 0.41
- 4: C2-C3-C4-C5 -127°; C3-C4-C5-C6 56°; C4-C5-C6-C7 54°; C5-C6-C7-C8 -126°, 1.15
- 5: C2-C3-C4-C5 -85°; C3-C4-C5-C6 -179°; C4-C5-C6-C7 -61°; C5-C6-C7-C8 132°, 1.54

ClCSc1nnno1:

- 1: Cl1-C2-S3-C4 -80°; C2-S3-C4-N5 -6°, 0.00
- 2: Cl1-C2-S3-C4 179°; C2-S3-C4-N5 0°, 0.57
- 3: Cl1-C2-S3-C4 -76°; C2-S3-C4-N5 173°, 1.21
- 4: Cl1-C2-S3-C4 -179°; C2-S3-C4-N5 179°, 2.43

CS[C@H]1CC[C@H]2CCC[C@@H](S[C@]34CC[C@H]3COC4)[C@@H]2C1:

- 1: C1-S2-C3-C4 175°; C9-C10-S11-C12 -78°; C10-S11-C12-C13 179°; S2 on C3 axial; C7 on C6 equatorial; C10 on C19 equatorial; C5 on C6 equatorial; S11 on C10 equatorial; C20 on C19 equatorial, 0.00
- 2: C1-S2-C3-C4 71°; C9-C10-S11-C12 -108°; C10-S11-C12-C13 161°; S2 on C3 axial; C7 on C6 equatorial; C10 on C19 equatorial; C5 on C6 equatorial; S11 on C10 equatorial; C20 on C19 equatorial, 1.33
- 3: C1-S2-C3-C4 -36°; C9-C10-S11-C12 52°; C10-S11-C12-C13 -82°; S2 on C3 axial; C7 on C6 equatorial; C10 on C19 equatorial; C5 on C6 equatorial; S11 on C10 equatorial; C20 on C19 equatorial, 2.41
- 4: C1-S2-C3-C4 72°; C9-C10-S11-C12 54°; C10-S11-C12-C13 157°; S2 on C3 axial; C7 on C6 equatorial; C10 on C19 equatorial; C5 on C6 equatorial; S11 on C10 equatorial; C20 on C19 equatorial, 2.45
- 5: C1-S2-C3-C4 68°; C9-C10-S11-C12 -65°; C10-S11-C12-C13 180°, 4.56

CS[C@H]1CC[C@H]2CCC[C@@H](S[C@@]34CC[C@H]3COC4)[C@H]2C1:

- 1: C1-S2-C3-C4 72°; C9-C10-S11-C12 -102°; C10-S11-C12-C13 177°, 0.00
- 2: C1-S2-C3-C4 -179°; C9-C10-S11-C12 -102°; C10-S11-C12-C13 178°, 0.29
- 3: C1-S2-C3-C4 -180°; C9-C10-S11-C12 -54°; C10-S11-C12-C13 97°, 0.47
- 4: C1-S2-C3-C4 -179°; C9-C10-S11-C12 -92°; C10-S11-C12-C13 -34°, 3.56
- 5: C1-S2-C3-C4 72°; C9-C10-S11-C12 84°; C10-S11-C12-C13 92°, 3.66